Computed effects of one substituent (gas phase, 298.15 K, machine-learned potential, ±0.5 kcal/mol):

**Bond dissociation enthalpy**

substituent: molecule, product, bond dissociation enthalpy (kcal/mol)
trifluoromethoxy: O=C(O)CC(=O)OC(F)(F)F, [CH2]C(=O)O + O=[C]OC(F)(F)F, 86.2
isopropenyl: C=C(C)C(=O)CC(=O)O, C=C(C)[C]=O + [CH2]C(=O)O, 78.0
mercapto: O=C(O)CC(=O)S, [CH2]C(=O)O + O=[C]S, 73.7
2-hydroxyethyl: O=C(O)CC(=O)CCO, [CH2]C(=O)O + O=[C]CCO, 79.1
4-methylphenyl: Cc1ccc(C(=O)CC(=O)O)cc1, Cc1ccc([C]=O)cc1 + [CH2]C(=O)O, 78.9

substituent: molecule, product, bond dissociation enthalpy (kcal/mol)
methoxycarbonyl: COC(=O)CCCCCN(C)C, COC(=O)CCC[CH]CN(C)C + [H], 98.5
hydroxy: CN(C)CCCCCO, CN(C)C[CH]CCCO + [H], 97.7
ethynyl: C#CCCCCCN(C)C, C#CCCC[CH]CN(C)C + [H], 98.4
cyclopropyl: CN(C)CCCCCC1CC1, CN(C)C[CH]CCCC1CC1 + [H], 98.4
methylthio: CSCCCCCN(C)C, CSCCC[CH]CN(C)C + [H], 98.2

**Deprotonation enthalpy**

substituent: molecule, product, deprotonation enthalpy (kcal/mol)
difluoromethyl: O=C(O)C(Cl)NC(F)F, O=C([O-])C(Cl)NC(F)F, 324.9
dimethylamino: CN(C)NC(Cl)C(=O)O, CN(C)NC(Cl)C(=O)[O-], 333.2
4-methoxyphenyl: COc1ccc(NC(Cl)C(=O)O)cc1, COc1ccc(NC(Cl)C(=O)[O-])cc1, 327.8
isopropenyl: C=C(C)NC(Cl)C(=O)O, C=C(C)NC(Cl)C(=O)[O-], 329.3
H: NC(Cl)C(=O)O, NC(Cl)C(=O)[O-], 332.9